**Calculated conformers (isolated molecules, atoms numbered as in the SMILES, hydrogens last, ±0.1 kcal/mol)**

C#C[C@@H]1CCC[C@@H](C#N)C1:

| conformer | shape | relative energy (kcal/mol) |
| --- | --- | --- |
| 1 | C2 on C3 equatorial; C8 on C7 axial | 0.00 |
| 2 | differs in other angles | 6.15 |
| 3 | differs in other angles | 6.38 |

C#C[C@@H]1CCC[C@H](C#N)C1:

| conformer | shape | relative energy (kcal/mol) |
| --- | --- | --- |
| 1 | C2 on C3 equatorial; C8 on C7 equatorial | 0.00 |
| 2 | differs in other angles | 6.09 |
| 3 | differs in other angles | 6.33 |

COC(CSC)(OC)c1ccc(C#N)cc1:

| conformer | shape | relative energy (kcal/mol) |
| --- | --- | --- |
| 1 | C1-O2-C3-C4 177°; O2-C3-C4-S5 -176°; C3-C4-S5-C6 -92°; O2-C3-O7-C8 64°; O2-C3-C9-C10 143° | 0.00 |
| 2 | C1-O2-C3-C4 178°; O2-C3-C4-S5 -174°; C3-C4-S5-C6 -174°; O2-C3-O7-C8 62°; O2-C3-C9-C10 139° | 0.77 |
| 3 | C1-O2-C3-C4 -180°; O2-C3-C4-S5 171°; C3-C4-S5-C6 79°; O2-C3-O7-C8 54°; O2-C3-C9-C10 134° | 1.17 |
| 4 | C1-O2-C3-C4 57°; O2-C3-C4-S5 172°; C3-C4-S5-C6 -94°; O2-C3-O7-C8 -53°; O2-C3-C9-C10 -31° | 1.40 |
| 5 | C1-O2-C3-C4 60°; O2-C3-C4-S5 -81°; C3-C4-S5-C6 -85°; O2-C3-O7-C8 -54°; O2-C3-C9-C10 -19° | 2.64 |

O=C(CCc1ccccc1)Nc1cccc(Br)c1:

| conformer | shape | relative energy (kcal/mol) |
| --- | --- | --- |
| 1 | O1-C2-C3-C4 -88°; C2-C3-C4-C5 -62°; C3-C4-C5-C6 -75°; O1-C2-N11-C12 13°; C2-N11-C12-C13 -31° | 0.00 |
| 2 | O1-C2-C3-C4 86°; C2-C3-C4-C5 61°; C3-C4-C5-C6 78°; O1-C2-N11-C12 -14°; C2-N11-C12-C13 31° | 0.00 |
| 3 | O1-C2-C3-C4 89°; C2-C3-C4-C5 63°; C3-C4-C5-C6 75°; O1-C2-N11-C12 -11°; C2-N11-C12-C13 -155° | 0.51 |
| 4 | O1-C2-C3-C4 83°; C2-C3-C4-C5 60°; C3-C4-C5-C6 79°; O1-C2-N11-C12 -10°; C2-N11-C12-C13 -157° | 0.52 |

COC(=O)[C@@H]1CC(=O)N(c2ccccc2)C1:

| conformer | shape | relative energy (kcal/mol) |
| --- | --- | --- |
| 1 | C1-O2-C3-O4 -1°; O2-C3-C5-C6 -79°; C7-N9-C10-C11 -158° | 0.00 |
| 2 | C1-O2-C3-O4 0°; O2-C3-C5-C6 -177°; C7-N9-C10-C11 24° | 0.26 |
| 3 | C1-O2-C3-O4 0°; O2-C3-C5-C6 -58°; C7-N9-C10-C11 160° | 0.45 |
| 4 | C1-O2-C3-O4 0°; O2-C3-C5-C6 -180°; C7-N9-C10-C11 -24° | 0.61 |
| 5 | C1-O2-C3-O4 1°; O2-C3-C5-C6 174°; C7-N9-C10-C11 154° | 0.62 |

CC[SiH2]S(C)(=O)=O:

| conformer | shape | relative energy (kcal/mol) |
| --- | --- | --- |
| 1 | C1-C2-Si3-S4 65°; C2-Si3-S4-C5 173° | 0.00 |
| 2 | C1-C2-Si3-S4 -180°; C2-Si3-S4-C5 -180° | 0.44 |
| 3 | C1-C2-Si3-S4 67°; C2-Si3-S4-C5 68° | 0.71 |
| 4 | C1-C2-Si3-S4 -59°; C2-Si3-S4-C5 86° | 0.83 |
| 5 | C1-C2-Si3-S4 -179°; C2-Si3-S4-C5 -69° | 1.16 |